Bonds broken and formed (calculated, gas phase, 298.15 K, bond dissociation enthalpies in kcal/mol, ±0.5 kcal/mol):

C=CC(=O)CP(C)C + OO (hydrogen peroxide) -> O (water) + C=C(O)C(=O)CP(C)C: ΔH -73.1 kcal/mol
  broken: H-C in C=CC(=O)CP(C)C 107.7, O-O in OO (hydrogen peroxide) 50.1
  formed: H-O in O (water) 118.6, C-O in C=C(O)C(=O)CP(C)C 112.3

C=CC(=O)CS(C)=O + S (hydrogen sulfide) -> C=CC(=O)S + CS(C)=O (dimethyl sulfoxide): ΔH -1.3 kcal/mol
  broken: C-C in C=CC(=O)CS(C)=O 83.2, S-H in S (hydrogen sulfide) 90.9
  formed: C-S in C=CC(=O)S 73.9, C-H in CS(C)=O (dimethyl sulfoxide) 101.5